## Computed conformers of CC[C@H]1CC[C@H]2CN(Cc3nnc(CO)[nH]3)CN[C@@H]2CC1 (gas phase, atoms numbered as in the SMILES, hydrogens last, from a machine-learned potential, ±0.1 kcal/mol)

{"conformer": "1", "shape": "C1-C2-C3-C4 -57°; C7-N8-C9-C10 -166°; N8-C9-C10-N11 -143°; N12-C13-C14-O15 -120°; C13-C14-O15-H39 64°; C5 on C6 equatorial; C9 on N8 equatorial; C20 on C19 equatorial", "relative_energy_kcal_per_mol": 0.00}
{"conformer": "2", "shape": "C1-C2-C3-C4 173°; C7-N8-C9-C10 -72°; N8-C9-C10-N11 144°; N12-C13-C14-O15 -120°; C13-C14-O15-H39 66°; C5 on C6 equatorial; C9 on N8 equatorial; C20 on C19 equatorial", "relative_energy_kcal_per_mol": 1.25}
{"conformer": "3", "shape": "C1-C2-C3-C4 172°; C7-N8-C9-C10 -71°; N8-C9-C10-N11 143°; N12-C13-C14-O15 127°; C13-C14-O15-H39 -66°; C5 on C6 equatorial; C9 on N8 equatorial; C20 on C19 equatorial", "relative_energy_kcal_per_mol": 1.33}
{"conformer": "4", "shape": "C1-C2-C3-C4 57°; C7-N8-C9-C10 70°; N8-C9-C10-N11 -142°; N12-C13-C14-O15 154°; C13-C14-O15-H39 174°", "relative_energy_kcal_per_mol": 5.70}
{"conformer": "5", "shape": "C1-C2-C3-C4 57°; C7-N8-C9-C10 70°; N8-C9-C10-N11 -144°; N12-C13-C14-O15 -170°; C13-C14-O15-H39 -175°", "relative_energy_kcal_per_mol": 5.95}